Computed enthalpies of isomers (gas phase, 298.15 K)

C14H18O2S2 (±0.8 kcal/mol)

isomer,relative enthalpy (kcal/mol)
CO[C@@H]1CO[C@@H]2SC[C@H](Sc3ccccc3)C[C@@H]21,29.3
O=C(O[C@@H]1C[C@H]2CCCCC[C@H]2S1)c1cccs1,0.0
O=S(=O)(c1ccc2c(c1)CCC2)[C@@H]1CCCCS1,7.4
CO[C@@H]1CSc2ccc(C(C)(C)SC)c(C=O)c21,25.7

C13H17NO2 (±0.7 kcal/mol)

isomer,relative enthalpy (kcal/mol)
CO[C@@H]1CCN(Cc2ccccc2)C(=O)C1,0.0
C=C(C)CN(C)C(=O)COc1ccccc1,16.9
C=C[C@@H](CC)OC(=O)Cc1ccc(N)cc1,1.5
COc1ccc(CC(=O)NCC2CC2)cc1,18.2

C7H13NO (±0.19 kcal/mol)

isomer,relative enthalpy (kcal/mol)
CN(C)C/C=C\[C@@H]1CO1,0.6
CN(C)C/C=C/[C@@H]1CO1,0.0

C14H21N3O5S (±0.3 kcal/mol)

isomer,relative enthalpy (kcal/mol)
O=C[C@@](CCO)(Oc1cnn[nH]1)[C@@H](O)[C@]12CCO[C@@H]1CCSC2,2.9
O=C[C@@](CCO)(Oc1cnn[nH]1)[C@@H](O)[C@@]12CCO[C@@H]1CCSC2,0.0
O=C[C@@](CCO)(Oc1cnn[nH]1)[C@H](O)[C@@]12CCO[C@@H]1CCSC2,2.8
O=C[C@@](CCO)(Oc1cnn[nH]1)[C@@H](O)[C@]12CCO[C@H]1CCSC2,0.1

C3H5NO3S (±0.18 kcal/mol)

isomer,relative enthalpy (kcal/mol)
O=[N+]([O-])/C=C(\O)CS,0.0
O=[N+]([O-])/C=C(/O)CS,6.7

C10H18N2O2S2 (±0.3 kcal/mol)

isomer,relative enthalpy (kcal/mol)
O/N=C/[C@@]12CCCC[C@@H](S)[C@]1(O)CNCS2,1.6
O/N=C/[C@@]12CCCC[C@@H](S)[C@@]1(O)CNCS2,4.0
O/N=C/[C@@]12CCCC[C@H](S)[C@@]1(O)CNCS2,0.0
O/N=C/[C@@]12CCCC[C@H](S)[C@]1(O)CNCS2,7.0